**Acidities, calculated (gas phase, 298.15 K, ±2 kJ/mol)**

CC(=O)CC=CC(=O)C[N+](=O)[O-]:

| ion formed | atom | deprotonation enthalpy (kJ/mol) |
| --- | --- | --- |
| CC(=O)[CH-]C=CC(=O)C[N+](=O)[O-] | C | 1359.6 |
| CC(=O)CC=CC(=O)[CH-][N+](=O)[O-] | C | 1368.4 |
| [CH2-]C(=O)CC=CC(=O)C[N+](=O)[O-] | C | 1461.6 |

CC(=O)CCC(=O)C=CC(F)(F)F:

| ion formed | atom | deprotonation enthalpy (kJ/mol) |
| --- | --- | --- |
| CC(=O)C[CH-]C(=O)C=CC(F)(F)F | C | 1424.7 |
| CC(=O)[CH-]CC(=O)C=CC(F)(F)F | C | 1451.6 |
| [CH2-]C(=O)CCC(=O)C=CC(F)(F)F | C | 1481.0 |

CC(=O)CCC(=O)C=CCO:

| ion formed | atom | deprotonation enthalpy (kJ/mol) |
| --- | --- | --- |
| CC(=O)C[CH-]C(=O)C=CCO | C | 1432.0 |
| CC(=O)[CH-]CC(=O)C=CCO | C | 1469.3 |
| [CH2-]C(=O)CCC(=O)C=CCO | C | 1477.0 |
| CC(=O)CCC(=O)C=CC[O-] | O | 1515.4 |

CC(=O)CCC(=O)C=Cc1ccccc1:

| ion formed | atom | deprotonation enthalpy (kJ/mol) |
| --- | --- | --- |
| CC(=O)C[CH-]C(=O)C=Cc1ccccc1 | C | 1459.2 |
| CC(=O)[CH-]CC(=O)C=Cc1ccccc1 | C | 1472.9 |
| [CH2-]C(=O)CCC(=O)C=Cc1ccccc1 | C | 1494.4 |